Calculated positions (Å), a relaxed molecule. Atoms in the order of the SMILES, hydrogens last

C1: at (0.015, 0.711, -2.500)
C2: at (-0.775, 0.295, -1.296)
O3: at (-1.516, -0.662, -1.292)
C4: at (-0.582, 1.113, -0.025)
C5: at (0.263, 0.375, 0.977)
O6: at (1.309, -0.465, 0.454)
C7: at (0.242, -1.077, 1.106)
N8: at (0.567, -1.635, 2.447)
O9: at (1.471, -1.122, 3.077)
O10: at (-0.142, -2.560, 2.813)
H11: at (-0.221, 1.743, -2.762)
H12: at (-0.197, 0.052, -3.335)
H13: at (1.076, 0.674, -2.250)
H14: at (-0.106, 2.069, -0.246)
H15: at (-1.560, 1.305, 0.417)
H16: at (0.569, 0.925, 1.859)
H17: at (-0.410, -1.739, 0.556)

Bonds of each atom but hydrogen, with their lengths:
C1: C2 1.499, H11 1.091, H12 1.085, H13 1.091
C2: C1 1.499, O3 1.210, C4 1.524
O3: C2 1.210
C4: C2 1.524, C5 1.504, H14 1.091, H15 1.090
C5: C4 1.504, O6 1.440, C7 1.458, H16 1.084
O6: C5 1.440, C7 1.392
C7: C5 1.458, O6 1.392, N8 1.488, H17 1.080
N8: C7 1.488, O9 1.215, O10 1.222
O9: N8 1.215
O10: N8 1.222

Double bonds: C2=O3, N8=O9

SMILES: CC(=O)C[C@@H]1O[C@H]1[N+](=O)[O-]